Computed enthalpies of homolysis of C=CCCc1cccc(C(C)(C)C)c1 (isolated molecules, 298.15 K, machine-learned potential, ±0.6 kcal/mol)

bond: radicals formed | enthalpy of homolysis (kcal/mol)
C-C: allyl radical, [CH2]C=C + [CH2]c1cccc(C(C)(C)C)c1 | 62.8
C-C: C=CCCc1cccc([C](C)C)c1 + methyl radical, [CH3] | 76.3
C-H: C=C[CH]Cc1cccc(C(C)(C)C)c1 + hydrogen atom, [H] | 85.1
C-H: C=CC[CH]c1cccc(C(C)(C)C)c1 + hydrogen atom, [H] | 88.5
C-C: C=CCCc1c[c]ccc1 + tert-butyl radical, C[C](C)C | 98.3
C-C: vinyl radical, [CH]=C + [CH2]Cc1cccc(C(C)(C)C)c1 | 100.8
C-H: [CH2]C(C)(C)c1cccc(CCC=C)c1 + hydrogen atom, [H] | 102.3
C-C: [CH2]CC=C + CC(C)(C)c1c[c]ccc1 | 102.9
C-H: C=[C]CCc1cccc(C(C)(C)C)c1 + hydrogen atom, [H] | 107.6
C-H: [CH]=CCCc1cccc(C(C)(C)C)c1 + hydrogen atom, [H] | 110.9
C-H: C=CCCc1[c]c(C(C)(C)C)ccc1 + hydrogen atom, [H] | 111.2
C-H: C=CCCc1cc[c]c(C(C)(C)C)c1 + hydrogen atom, [H] | 111.5
C-H: C=CCCc1c[c]cc(C(C)(C)C)c1 + hydrogen atom, [H] | 112.2
C-H: C=CCCc1[c]ccc(C(C)(C)C)c1 + hydrogen atom, [H] | 112.7